# Calculated conformers (gas phase, atoms numbered as in the SMILES, hydrogens last, ±0.1 kcal/mol)

## COC(=O)c1nnc2cnncc2c1/C=C\c1nnno1

| conformer | shape | energy above the lowest (kcal/mol) |
| --- | --- | --- |
| 1 | C1-O2-C3-O4 -1°; O2-C3-C5-N6 -17°; C13-C14-C15-C16 72°; C15-C16-C17-N18 3° | 0.00 |
| 2 | C1-O2-C3-O4 0°; O2-C3-C5-N6 6°; C13-C14-C15-C16 -68°; C15-C16-C17-N18 -5° | 0.04 |
| 3 | C1-O2-C3-O4 -1°; O2-C3-C5-N6 -18°; C13-C14-C15-C16 69°; C15-C16-C17-N18 -177° | 0.58 |
| 4 | C1-O2-C3-O4 1°; O2-C3-C5-N6 -140°; C13-C14-C15-C16 -77°; C15-C16-C17-N18 7° | 2.92 |

## O/N=C\Cc1nsnc1F

| conformer | shape | energy above the lowest (kcal/mol) |
| --- | --- | --- |
| 1 | H11-O1-N2-C3 -180°; N2-C3-C4-C5 -179°; C3-C4-C5-N6 -9° | 0.00 |
| 2 | H11-O1-N2-C3 179°; N2-C3-C4-C5 -172°; C3-C4-C5-N6 -93° | 0.58 |
| 3 | H11-O1-N2-C3 -179°; N2-C3-C4-C5 176°; C3-C4-C5-N6 117° | 0.60 |
| 4 | H11-O1-N2-C3 -180°; N2-C3-C4-C5 -105°; C3-C4-C5-N6 117° | 1.33 |

## CO/C(CCC(=O)O)=N/CCF

| conformer | shape | energy above the lowest (kcal/mol) |
| --- | --- | --- |
| 1 | C1-O2-C3-C4 -179°; O2-C3-C4-C5 -55°; C3-C4-C5-C6 -67°; C4-C5-C6-O7 -10°; C5-C6-O8-H20 179° | 0.00 |
| 2 | C1-O2-C3-C4 -179°; O2-C3-C4-C5 -57°; C3-C4-C5-C6 -68°; C4-C5-C6-O7 -11°; C5-C6-O8-H20 179° | 0.18 |
| 3 | C1-O2-C3-C4 -179°; O2-C3-C4-C5 -28°; C3-C4-C5-C6 180°; C4-C5-C6-O7 -4°; C5-C6-O8-H20 180° | 0.34 |
| 4 | C1-O2-C3-C4 177°; O2-C3-C4-C5 -6°; C3-C4-C5-C6 -67°; C4-C5-C6-O7 -17°; C5-C6-O8-H20 178° | 0.65 |
| 5 | C1-O2-C3-C4 -180°; O2-C3-C4-C5 25°; C3-C4-C5-C6 57°; C4-C5-C6-O7 -156°; C5-C6-O8-H20 178° | 1.77 |

## CO/C(CCC(=O)O)=N\CCF

| conformer | shape | energy above the lowest (kcal/mol) |
| --- | --- | --- |
| 1 | C1-O2-C3-C4 -9°; O2-C3-C4-C5 174°; C3-C4-C5-C6 -69°; C4-C5-C6-O7 -22°; C5-C6-O8-H20 178° | 0.00 |
| 2 | C1-O2-C3-C4 -12°; O2-C3-C4-C5 -166°; C3-C4-C5-C6 -79°; C4-C5-C6-O7 -112°; C5-C6-O8-H20 -6°; hydrogen bond O8-H···N9 1.75 Å | 0.34 |
| 3 | C1-O2-C3-C4 2°; O2-C3-C4-C5 170°; C3-C4-C5-C6 79°; C4-C5-C6-O7 112°; C5-C6-O8-H20 5°; hydrogen bond O8-H···N9 1.77 Å | 0.37 |
| 4 | C1-O2-C3-C4 -6°; O2-C3-C4-C5 171°; C3-C4-C5-C6 -67°; C4-C5-C6-O7 -20°; C5-C6-O8-H20 178° | 0.62 |
| 5 | C1-O2-C3-C4 -2°; O2-C3-C4-C5 179°; C3-C4-C5-C6 180°; C4-C5-C6-O7 -1°; C5-C6-O8-H20 180° | 0.99 |